# Reaction enthalpies from bond strengths, computed (gas phase, 298.15 K, bond dissociation enthalpies in kJ/mol, ±2 kJ/mol)

CC(=O)C1CCCCC1C + chlorine (ClCl) -> hydrogen chloride (Cl) + CC(=O)C1CC(Cl)CCC1C
Broken: H-C in CC(=O)C1CCCCC1C 414.7, Cl-Cl in chlorine (ClCl) 242.0
Formed: H-Cl in hydrogen chloride (Cl) 431.1, C-Cl in CC(=O)C1CC(Cl)CCC1C 359.1
ΔH = 656.7 - 790.2 = -133.5 kJ/mol

NC(CF)CC(F)(F)F + hydrogen peroxide (OO) -> OC(F)(F)F + NC(CO)CF
Broken: C-C in NC(CF)CC(F)(F)F 419.2, O-O in hydrogen peroxide (OO) 209.5
Formed: C-O in OC(F)(F)F 479.6, C-O in NC(CO)CF 402.1
ΔH = 628.7 - 881.7 = -253.0 kJ/mol

C#CC(N)C(=O)OCF + hydrogen peroxide (OO) -> NC(O)C(=O)OCF + hydroxyacetylene (C#CO)
Broken: C-C in C#CC(N)C(=O)OCF 418.9, O-O in hydrogen peroxide (OO) 209.5
Formed: C-O in NC(O)C(=O)OCF 327.5, C-O in hydroxyacetylene (C#CO) 512.3
ΔH = 628.4 - 839.8 = -211.4 kJ/mol